Bonds broken and formed (computed, isolated molecules, 298.15 K, bond dissociation enthalpies in kcal/mol, ±0.6 kcal/mol)

CC(C)(C)CC=CC(=O)CS(C)(=O)=O + methane, C → CCC(C)(C)C + C=CC(=O)CS(C)(=O)=O
Broken: C-C in CC(C)(C)CC=CC(=O)CS(C)(=O)=O 104.3, C-H in methane, C 104.7
Formed: C-C in CCC(C)(C)C 89.2, C-H in C=CC(=O)CS(C)(=O)=O 110.9
ΔH = 209.0 - 200.1 = 8.9 kcal/mol